# Calculated bond dissociation enthalpies (isolated molecules, 298.15 K, from a machine-learned potential, ±0.5 kcal/mol)

## CN(C)C1CSCC(C(=O)NC2CCCC2)C1

{"bond": "N-H", "radicals_formed": "CN(C)C1CSCC(C(=O)[N]C2CCCC2)C1 + hydrogen atom, [H]", "bond_dissociation_enthalpy_kcal_per_mol": 107.0}
{"bond": "C-H", "radicals_formed": "CN(C)C1[CH]C(C(=O)NC2CCCC2)CSC1 + hydrogen atom, [H]", "bond_dissociation_enthalpy_kcal_per_mol": 99.0}
{"bond": "C-N", "radicals_formed": "CN(C)C1CSCC([C]=O)C1 + [NH]C1CCCC1", "bond_dissociation_enthalpy_kcal_per_mol": 97.6}
{"bond": "C-H", "radicals_formed": "CN(C)C1CSCC(C(=O)NC2[CH]CCC2)C1 + hydrogen atom, [H]", "bond_dissociation_enthalpy_kcal_per_mol": 97.4}
{"bond": "C-H", "radicals_formed": "CN(C)C1CSCC(C(=O)NC2C[CH]CC2)C1 + hydrogen atom, [H]", "bond_dissociation_enthalpy_kcal_per_mol": 95.9}
{"bond": "C-H", "radicals_formed": "CN(C)C1CS[CH]C(C(=O)NC2CCCC2)C1 + hydrogen atom, [H]", "bond_dissociation_enthalpy_kcal_per_mol": 94.4}
{"bond": "C-N", "radicals_formed": "CN(C)C1CSCC(C([NH])=O)C1 + [CH]1CCCC1", "bond_dissociation_enthalpy_kcal_per_mol": 94.3}
{"bond": "C-H", "radicals_formed": "CN(C)C1[CH]SCC(C(=O)NC2CCCC2)C1 + hydrogen atom, [H]", "bond_dissociation_enthalpy_kcal_per_mol": 93.7}
{"bond": "C-H", "radicals_formed": "CN(C)C1CSCC(C(=O)N[C]2CCCC2)C1 + hydrogen atom, [H]", "bond_dissociation_enthalpy_kcal_per_mol": 92.0}
{"bond": "C-H", "radicals_formed": "[CH2]N(C)C1CSCC(C(=O)NC2CCCC2)C1 + hydrogen atom, [H]", "bond_dissociation_enthalpy_kcal_per_mol": 91.1}
{"bond": "C-H", "radicals_formed": "CN(C)C1CSC[C](C(=O)NC2CCCC2)C1 + hydrogen atom, [H]", "bond_dissociation_enthalpy_kcal_per_mol": 91.0}
{"bond": "C-H", "radicals_formed": "CN(C)[C]1CSCC(C(=O)NC2CCCC2)C1 + hydrogen atom, [H]", "bond_dissociation_enthalpy_kcal_per_mol": 90.4}
{"bond": "C-C", "radicals_formed": "CN(C)C1C[CH]CSC1 + O=[C]NC1CCCC1", "bond_dissociation_enthalpy_kcal_per_mol": 85.5}
{"bond": "C-N", "radicals_formed": "methyl radical, [CH3] + C[N]C1CSCC(C(=O)NC2CCCC2)C1", "bond_dissociation_enthalpy_kcal_per_mol": 77.3}
{"bond": "C-N", "radicals_formed": "C[N]C + O=C(NC1CCCC1)C1C[CH]CSC1", "bond_dissociation_enthalpy_kcal_per_mol": 76.6}

## CN(C)C1Cc2c(sc(Cl)c2S)CN1

{"bond": "C-Cl", "radicals_formed": "CN(C)C1Cc2c(S)[c]sc2CN1 + chlorine atom, [Cl]", "bond_dissociation_enthalpy_kcal_per_mol": 99.3}
{"bond": "N-H", "radicals_formed": "CN(C)C1Cc2c(sc(Cl)c2S)C[N]1 + hydrogen atom, [H]", "bond_dissociation_enthalpy_kcal_per_mol": 96.1}
{"bond": "C-S", "radicals_formed": "CN(C)C1Cc2[c]c(Cl)sc2CN1 + sulfanyl radical, [SH]", "bond_dissociation_enthalpy_kcal_per_mol": 93.1}
{"bond": "C-H", "radicals_formed": "[CH2]N(C)C1Cc2c(sc(Cl)c2S)CN1 + hydrogen atom, [H]", "bond_dissociation_enthalpy_kcal_per_mol": 93.0}
{"bond": "C-H", "radicals_formed": "CN(C)[C]1Cc2c(sc(Cl)c2S)CN1 + hydrogen atom, [H]", "bond_dissociation_enthalpy_kcal_per_mol": 91.5}
{"bond": "C-H", "radicals_formed": "CN(C)C1[CH]c2c(sc(Cl)c2S)CN1 + hydrogen atom, [H]", "bond_dissociation_enthalpy_kcal_per_mol": 88.2}
{"bond": "C-N", "radicals_formed": "methyl radical, [CH3] + C[N]C1Cc2c(sc(Cl)c2S)CN1", "bond_dissociation_enthalpy_kcal_per_mol": 79.8}
{"bond": "C-H", "radicals_formed": "CN(C)C1Cc2c(sc(Cl)c2S)[CH]N1 + hydrogen atom, [H]", "bond_dissociation_enthalpy_kcal_per_mol": 77.9}
{"bond": "S-H", "radicals_formed": "CN(C)C1Cc2c(sc(Cl)c2[S])CN1 + hydrogen atom, [H]", "bond_dissociation_enthalpy_kcal_per_mol": 77.8}
{"bond": "C-N", "radicals_formed": "C[N]C + Sc1c(Cl)sc2c1C[CH]NC2", "bond_dissociation_enthalpy_kcal_per_mol": 76.2}

## CN(C)C1NC2CCNC2(NC(=O)c2ccccc2)CS1

{"bond": "C-H", "radicals_formed": "CN(C)C1NC2CCNC2(NC(=O)c2c[c]ccc2)CS1 + hydrogen atom, [H]", "bond_dissociation_enthalpy_kcal_per_mol": 112.6}
{"bond": "C-H", "radicals_formed": "CN(C)C1NC2CCNC2(NC(=O)c2cc[c]cc2)CS1 + hydrogen atom, [H]", "bond_dissociation_enthalpy_kcal_per_mol": 112.6}
{"bond": "C-H", "radicals_formed": "CN(C)C1NC2CCNC2(NC(=O)c2[c]cccc2)CS1 + hydrogen atom, [H]", "bond_dissociation_enthalpy_kcal_per_mol": 111.0}
{"bond": "N-H", "radicals_formed": "CN(C)C1NC2CCNC2([N]C(=O)c2ccccc2)CS1 + hydrogen atom, [H]", "bond_dissociation_enthalpy_kcal_per_mol": 106.5}
{"bond": "C-C", "radicals_formed": "CN(C)C1NC2CCNC2(N[C]=O)CS1 + phenyl radical, [c]1ccccc1", "bond_dissociation_enthalpy_kcal_per_mol": 101.7}
{"bond": "C-H", "radicals_formed": "CN(C)C1NC2[CH]CNC2(NC(=O)c2ccccc2)CS1 + hydrogen atom, [H]", "bond_dissociation_enthalpy_kcal_per_mol": 99.1}
{"bond": "N-H", "radicals_formed": "CN(C)C1NC2CC[N]C2(NC(=O)c2ccccc2)CS1 + hydrogen atom, [H]", "bond_dissociation_enthalpy_kcal_per_mol": 98.5}
{"bond": "C-N", "radicals_formed": "CN(C)C1NC2CCNC2([NH])CS1 + O=[C]c1ccccc1", "bond_dissociation_enthalpy_kcal_per_mol": 97.2}
{"bond": "C-H", "radicals_formed": "CN(C)C1NC2CCNC2(NC(=O)c2ccccc2)[CH]S1 + hydrogen atom, [H]", "bond_dissociation_enthalpy_kcal_per_mol": 95.9}
{"bond": "N-H", "radicals_formed": "CN(C)C1[N]C2CCNC2(NC(=O)c2ccccc2)CS1 + hydrogen atom, [H]", "bond_dissociation_enthalpy_kcal_per_mol": 94.8}
{"bond": "C-H", "radicals_formed": "[CH2]N(C)C1NC2CCNC2(NC(=O)c2ccccc2)CS1 + hydrogen atom, [H]", "bond_dissociation_enthalpy_kcal_per_mol": 93.5}
{"bond": "C-H", "radicals_formed": "CN(C)C1N[C]2CCNC2(NC(=O)c2ccccc2)CS1 + hydrogen atom, [H]", "bond_dissociation_enthalpy_kcal_per_mol": 92.0}
{"bond": "C-N", "radicals_formed": "CN(C)C1NC2CCN[C]2CS1 + [NH]C(=O)c1ccccc1", "bond_dissociation_enthalpy_kcal_per_mol": 92.0}
{"bond": "C-H", "radicals_formed": "CN(C)C1NC2C[CH]NC2(NC(=O)c2ccccc2)CS1 + hydrogen atom, [H]", "bond_dissociation_enthalpy_kcal_per_mol": 91.8}
{"bond": "C-H", "radicals_formed": "CN(C)[C]1NC2CCNC2(NC(=O)c2ccccc2)CS1 + hydrogen atom, [H]", "bond_dissociation_enthalpy_kcal_per_mol": 89.0}
{"bond": "C-N", "radicals_formed": "methyl radical, [CH3] + C[N]C1NC2CCNC2(NC(=O)c2ccccc2)CS1", "bond_dissociation_enthalpy_kcal_per_mol": 78.3}
{"bond": "C-N", "radicals_formed": "C[N]C + O=C(NC12CS[CH]NC1CCN2)c1ccccc1", "bond_dissociation_enthalpy_kcal_per_mol": 73.3}

## CN(C)C1NCCC1S

{"bond": "C-H", "radicals_formed": "CN(C)C1NC[CH]C1S + hydrogen atom, [H]", "bond_dissociation_enthalpy_kcal_per_mol": 97.0}
{"bond": "C-H", "radicals_formed": "[CH2]N(C)C1NCCC1S + hydrogen atom, [H]", "bond_dissociation_enthalpy_kcal_per_mol": 94.1}
{"bond": "N-H", "radicals_formed": "CN(C)C1[N]CCC1S + hydrogen atom, [H]", "bond_dissociation_enthalpy_kcal_per_mol": 93.1}
{"bond": "C-H", "radicals_formed": "CN(C)C1N[CH]CC1S + hydrogen atom, [H]", "bond_dissociation_enthalpy_kcal_per_mol": 91.7}
{"bond": "C-H", "radicals_formed": "CN(C)C1NCC[C]1S + hydrogen atom, [H]", "bond_dissociation_enthalpy_kcal_per_mol": 89.7}
{"bond": "C-H", "radicals_formed": "CN(C)[C]1NCCC1S + hydrogen atom, [H]", "bond_dissociation_enthalpy_kcal_per_mol": 87.6}
{"bond": "S-H", "radicals_formed": "CN(C)C1NCCC1[S] + hydrogen atom, [H]", "bond_dissociation_enthalpy_kcal_per_mol": 87.5}
{"bond": "C-N", "radicals_formed": "methyl radical, [CH3] + C[N]C1NCCC1S", "bond_dissociation_enthalpy_kcal_per_mol": 78.5}
{"bond": "C-S", "radicals_formed": "CN(C)C1[CH]CCN1 + sulfanyl radical, [SH]", "bond_dissociation_enthalpy_kcal_per_mol": 74.5}
{"bond": "C-N", "radicals_formed": "C[N]C + SC1[CH]NCC1", "bond_dissociation_enthalpy_kcal_per_mol": 72.8}

## CN(C)C1NCCC2SCC21

{"bond": "C-H", "radicals_formed": "CN(C)C1NCCC2SC[C]21 + hydrogen atom, [H]", "bond_dissociation_enthalpy_kcal_per_mol": 99.0}
{"bond": "C-H", "radicals_formed": "CN(C)C1NC[CH]C2SCC21 + hydrogen atom, [H]", "bond_dissociation_enthalpy_kcal_per_mol": 95.8}
{"bond": "C-H", "radicals_formed": "CN(C)C1NCCC2S[CH]C21 + hydrogen atom, [H]", "bond_dissociation_enthalpy_kcal_per_mol": 94.5}
{"bond": "N-H", "radicals_formed": "CN(C)C1[N]CCC2SCC21 + hydrogen atom, [H]", "bond_dissociation_enthalpy_kcal_per_mol": 94.1}
{"bond": "C-H", "radicals_formed": "CN(C)C1N[CH]CC2SCC21 + hydrogen atom, [H]", "bond_dissociation_enthalpy_kcal_per_mol": 93.5}
{"bond": "C-H", "radicals_formed": "[CH2]N(C)C1NCCC2SCC21 + hydrogen atom, [H]", "bond_dissociation_enthalpy_kcal_per_mol": 92.9}
{"bond": "C-H", "radicals_formed": "CN(C)C1NCC[C]2SCC21 + hydrogen atom, [H]", "bond_dissociation_enthalpy_kcal_per_mol": 91.6}
{"bond": "C-H", "radicals_formed": "CN(C)[C]1NCCC2SCC12 + hydrogen atom, [H]", "bond_dissociation_enthalpy_kcal_per_mol": 89.8}
{"bond": "C-N", "radicals_formed": "methyl radical, [CH3] + C[N]C1NCCC2SCC12", "bond_dissociation_enthalpy_kcal_per_mol": 79.3}
{"bond": "C-N", "radicals_formed": "C[N]C + [CH]1NCCC2SCC12", "bond_dissociation_enthalpy_kcal_per_mol": 73.8}

## CN(C)C1NCCS1

{"bond": "N-H", "radicals_formed": "CN(C)C1[N]CCS1 + hydrogen atom, [H]", "bond_dissociation_enthalpy_kcal_per_mol": 95.2}
{"bond": "C-H", "radicals_formed": "[CH2]N(C)C1NCCS1 + hydrogen atom, [H]", "bond_dissociation_enthalpy_kcal_per_mol": 93.9}
{"bond": "C-H", "radicals_formed": "CN(C)C1NC[CH]S1 + hydrogen atom, [H]", "bond_dissociation_enthalpy_kcal_per_mol": 92.5}
{"bond": "C-H", "radicals_formed": "CN(C)C1N[CH]CS1 + hydrogen atom, [H]", "bond_dissociation_enthalpy_kcal_per_mol": 92.0}
{"bond": "C-H", "radicals_formed": "CN(C)[C]1NCCS1 + hydrogen atom, [H]", "bond_dissociation_enthalpy_kcal_per_mol": 89.3}
{"bond": "C-N", "radicals_formed": "methyl radical, [CH3] + C[N]C1NCCS1", "bond_dissociation_enthalpy_kcal_per_mol": 77.5}
{"bond": "C-N", "radicals_formed": "C[N]C + [CH]1NCCS1", "bond_dissociation_enthalpy_kcal_per_mol": 74.3}

## CN(C)C1NCNC2CCC21

{"bond": "C-H", "radicals_formed": "CN(C)C1NCNC2C[CH]C21 + hydrogen atom, [H]", "bond_dissociation_enthalpy_kcal_per_mol": 99.9}
{"bond": "C-H", "radicals_formed": "CN(C)C1NCNC2[CH]CC21 + hydrogen atom, [H]", "bond_dissociation_enthalpy_kcal_per_mol": 99.8}
{"bond": "C-H", "radicals_formed": "CN(C)C1NCNC2CC[C]21 + hydrogen atom, [H]", "bond_dissociation_enthalpy_kcal_per_mol": 99.7}
{"bond": "N-H", "radicals_formed": "CN(C)C1[N]CNC2CCC21 + hydrogen atom, [H]", "bond_dissociation_enthalpy_kcal_per_mol": 96.0}
{"bond": "C-H", "radicals_formed": "CN(C)C1NCN[C]2CCC21 + hydrogen atom, [H]", "bond_dissociation_enthalpy_kcal_per_mol": 94.9}
{"bond": "N-H", "radicals_formed": "CN(C)C1NC[N]C2CCC21 + hydrogen atom, [H]", "bond_dissociation_enthalpy_kcal_per_mol": 94.4}
{"bond": "C-H", "radicals_formed": "[CH2]N(C)C1NCNC2CCC21 + hydrogen atom, [H]", "bond_dissociation_enthalpy_kcal_per_mol": 92.6}
{"bond": "C-H", "radicals_formed": "CN(C)C1N[CH]NC2CCC21 + hydrogen atom, [H]", "bond_dissociation_enthalpy_kcal_per_mol": 92.1}
{"bond": "C-H", "radicals_formed": "CN(C)[C]1NCNC2CCC12 + hydrogen atom, [H]", "bond_dissociation_enthalpy_kcal_per_mol": 89.0}
{"bond": "C-N", "radicals_formed": "methyl radical, [CH3] + C[N]C1NCNC2CCC21", "bond_dissociation_enthalpy_kcal_per_mol": 78.3}
{"bond": "C-N", "radicals_formed": "C[N]C + [CH]1NCNC2CCC12", "bond_dissociation_enthalpy_kcal_per_mol": 73.5}